Calculated conformers (gas phase, atoms numbered as in the SMILES, hydrogens last, ±0.1 kcal/mol):

**NC[C@H]1S[C@@H](F)[C@H]2NCCC[C@H]21**

| conformer | shape | relative energy (kcal/mol) |
| --- | --- | --- |
| 1 | H13-N1-C2-C3 -68°; N1-C2-C3-S4 174°; C5 on C7 axial; C3 on C12 equatorial | 0.00 |
| 2 | H13-N1-C2-C3 53°; N1-C2-C3-S4 59°; C5 on C7 axial; C3 on C12 equatorial | 0.12 |
| 3 | H13-N1-C2-C3 58°; N1-C2-C3-S4 173°; C5 on C7 axial; C3 on C12 equatorial | 0.43 |
| 4 | H13-N1-C2-C3 -172°; N1-C2-C3-S4 60°; C5 on C7 axial; C3 on C12 equatorial | 0.75 |
| 5 | H13-N1-C2-C3 72°; N1-C2-C3-S4 -50°; C5 on C7 equatorial; C3 on C12 axial; hydrogen bond N1-H···N8 2.09 Å | 1.25 |

**C/N=C(/CN)Cc1ccc([N+](=O)[O-])cc1**

| conformer | shape | relative energy (kcal/mol) |
| --- | --- | --- |
| 1 | N2-C3-C4-N5 -8°; C3-C4-N5-H21 -67°; N2-C3-C6-C7 96°; C3-C6-C7-C8 146°; C9-C10-N11-O12 0° | 0.00 |
| 2 | N2-C3-C4-N5 -118°; C3-C4-N5-H21 74°; N2-C3-C6-C7 -104°; C3-C6-C7-C8 40°; C9-C10-N11-O12 179° | 0.33 |
| 3 | N2-C3-C4-N5 2°; C3-C4-N5-H21 -53°; N2-C3-C6-C7 -83°; C3-C6-C7-C8 -81°; C9-C10-N11-O12 0° | 0.47 |
| 4 | N2-C3-C4-N5 -3°; C3-C4-N5-H21 -62°; N2-C3-C6-C7 78°; C3-C6-C7-C8 73°; C9-C10-N11-O12 0° | 0.52 |

**C/N=C(\CN)Cc1ccc([N+](=O)[O-])cc1**

| conformer | shape | relative energy (kcal/mol) |
| --- | --- | --- |
| 1 | N2-C3-C4-N5 -117°; C3-C4-N5-H21 -174°; N2-C3-C6-C7 -106°; C3-C6-C7-C8 69°; C9-C10-N11-O12 -180° | 0.00 |
| 2 | N2-C3-C4-N5 -67°; C3-C4-N5-H21 -63°; N2-C3-C6-C7 114°; C3-C6-C7-C8 113°; C9-C10-N11-O12 0° | 0.23 |
| 3 | N2-C3-C4-N5 -78°; C3-C4-N5-H21 -176°; N2-C3-C6-C7 -106°; C3-C6-C7-C8 -119°; C9-C10-N11-O12 -180° | 1.25 |